# Torsional energies, computed (gas phase, the rest relaxed at each angle, atoms numbered as in the SMILES, hydrogens last, from a machine-learned potential, ±0.4 kJ/mol)

## c1ccc(Oc2ccccc2)cc1

C4-O5-C6-C7 angle (degrees)	energy (kJ/mol)
-150	0.0
-120	0.4
-90	0.8
-60	0.3
-30	0.1
0	0.8
30	0.1
60	0.3
90	0.8
120	0.4
150	0.0
180	0.8

## C#CC[C@@H]1COC1=O

C2-C3-C4-C5 angle (degrees)	energy (kJ/mol)
-150	14.5
-120	12.9
-90	2.4
-60	1.2
-30	11.1
0	11.9
30	2.3
60	3.4
90	17.6
120	23.0
150	11.6
180	7.6

## [SiH3]C=C=Cc1ccccc1

C3-C4-C5-C6 angle (degrees)	energy (kJ/mol)
-150	3.3
-120	12.0
-90	18.2
-60	12.0
-30	3.3
0	0.0
30	3.3
60	12.0
90	18.2
120	12.0
150	3.3
180	0.0

## CCC(=O)SC

C1-C2-C3-O4 angle (degrees)	energy (kJ/mol)
-150	3.4
-120	3.6
-90	1.6
-60	0.3
-30	0.0
0	0.2
30	0.0
60	0.3
90	1.6
120	3.6
150	3.4
180	3.7

## c1cc([C@@H]2COCO2)ccn1

C2-C3-C4-C5 angle (degrees)	energy (kJ/mol)
-150	10.7
-120	4.1
-90	0.1
-60	1.3
-30	7.5
0	11.9
30	11.0
60	3.9
90	0.0
120	1.3
150	7.2
180	11.8